Calculated conformers of Nc1ccccc1C(=O)Nc1nnnc2cccnc12 (isolated molecules, atoms numbered as in the SMILES, hydrogens last, ±0.4 kJ/mol)

conformer: shape, ΔE (kJ/mol)
- 1: H21-N1-C2-C3 -162°; C6-C7-C8-O9 159°; C7-C8-N10-C11 175°; C8-N10-C11-N12 -18°; hydrogen bond N1-H···O9 1.94 Å, 0.0
- 2: H21-N1-C2-C3 -17°; C6-C7-C8-O9 151°; C7-C8-N10-C11 -46°; C8-N10-C11-N12 11°; hydrogen bond N1-H···O9 1.98 Å, 2.7
- 3: H21-N1-C2-C3 -17°; C6-C7-C8-O9 161°; C7-C8-N10-C11 179°; C8-N10-C11-N12 131°; hydrogen bond N1-H···O9 1.95 Å, 3.0